## Heats of reaction, calculated (gas phase, 298.15 K, ±0.5 to 1.1 kcal/mol)

reaction	type	heat of reaction (kcal/mol)	ΔG (kcal/mol)
CC(C)(C)n1nnc(C(=O)Nc2csnn2)n1 + water, O → CC(C)(C)n1nnc(C(=O)O)n1 + Nc1csnn1	hydrolysis of the C(=O)-N bond	8.2	6.3
CC(C)(C)n1nnc(C(=O)Nc2csnn2)n1 + chlorine, ClCl → CC(C)(CCl)n1nnc(C(=O)Nc2csnn2)n1 + hydrogen chloride, Cl	chlorination of a saturated carbon	-26.6	-25.8
CC(C)(C)n1nnc(C(=O)Nc2csnn2)n1 + nitric acid, O[N+](=O)[O-] → CC(C)(C)n1nnc(C(=O)Nc2nnsc2[N+](=O)[O-])n1 + water, O	nitration of the aromatic ring with nitric acid	-14.8	-13.1
CC(C)(C)n1nnc(C(=O)Nc2csnn2)n1 + chlorine, ClCl → CC(C)(C)n1nnc(C(=O)Nc2nnsc2Cl)n1 + hydrogen chloride, Cl	chlorination of the aromatic ring	-18.5	-17.8
CCc1cc(F)c(OC(C)=O)o1 + nitric acid, O[N+](=O)[O-] → CCc1oc(OC(C)=O)c(F)c1[N+](=O)[O-] + water, O	nitration of the aromatic ring with nitric acid	-24.0	-22.6
CCc1cc(F)c(OC(C)=O)o1 + chlorine, ClCl → CCc1oc(OC(C)=O)c(F)c1Cl + hydrogen chloride, Cl	chlorination of the aromatic ring	-25.2	-24.9
CCc1cc(F)c(OC(C)=O)o1 + chlorine, ClCl → CC(=O)Oc1oc(C(C)Cl)cc1F + hydrogen chloride, Cl	chlorination of a saturated carbon	-28.6	-27.9
CCc1cc(F)c(OC(C)=O)o1 + chlorine, ClCl → CCc1cc(F)c(OC(=O)CCl)o1 + hydrogen chloride, Cl	chlorination of a saturated carbon	-22.1	-21.4
COB(O)N(C[Si](C)(C)CB(O)O)C1(C(F)(F)F)CS1 + hydrogen peroxide, OO → COB(O)N(C[Si](C)(C)CB(O)O)C1(C(F)(F)F)CS1=O + water, O	oxidation of the sulfur atom with hydrogen peroxide	-49.5	-47.4
COB(O)N(C[Si](C)(C)CB(O)O)C1(C(F)(F)F)CS1 + chlorine, ClCl → COB(O)N(C[Si](C)(C)CB(O)O)C1(C(F)(F)F)SC1Cl + hydrogen chloride, Cl	chlorination of a saturated carbon	-20.0	-19.9
COB(O)N(C[Si](C)(C)CB(O)O)C1(C(F)(F)F)CS1 + chlorine, ClCl → COB(O)N(C(Cl)[Si](C)(C)CB(O)O)C1(C(F)(F)F)CS1 + hydrogen chloride, Cl	chlorination of a saturated carbon	-25.3	-24.9
COB(O)N(C[Si](C)(C)CB(O)O)C1(C(F)(F)F)CS1 + methane, C → COB(O)N(C[Si](C)(C)CB(O)O)C1(C)CS1 + fluoroform, FC(F)F	exchange of groups with methane	2.9	0.7
CSc1cccc(C=CCF)c1 + chlorine, ClCl → FCC=Cc1cccc(SCCl)c1 + hydrogen chloride, Cl	chlorination of a saturated carbon	-26.4	-25.8
CSc1cccc(C=CCF)c1 + hydrogen chloride, Cl → CSc1cccc(C(Cl)CCF)c1	addition of hydrogen chloride to the C=C bond	-13.5	-2.3
CSc1cccc(C=CCF)c1 + nitric acid, O[N+](=O)[O-] → CSc1cc(C=CCF)cc([N+](=O)[O-])c1 + water, O	nitration of the aromatic ring with nitric acid	-30.8	-29.2
CSc1cccc(C=CCF)c1 + chlorine, ClCl → CSc1cc(Cl)cc(C=CCF)c1 + hydrogen chloride, Cl	chlorination of the aromatic ring	-29.5	-28.9
N#CC(C#N)CCC(=O)O + methane, C → hydrogen cyanide, C#N + CC(C#N)CCC(=O)O	exchange of groups with methane	1.1	0.7
N#CC(C#N)CCC(=O)O + water, O → N#CC(CCC(=O)O)C(N)=O	addition of water to the C≡N bond	-23.0	-11.9
N#CC(C#N)CCC(=O)O + chlorine, ClCl → N#CC(C#N)CC(Cl)C(=O)O + hydrogen chloride, Cl	chlorination of a saturated carbon	-23.1	-22.5
N#CC(C#N)CCC(=O)O + methanol, CO → COC(=O)CCC(C#N)C#N + water, O	esterification with methanol	-5.4	-4.0
CC(=O)OCNS(=O)(=O)CC1CC1 + methane, C → ethane, CC + O=COCNS(=O)(=O)CC1CC1	exchange of groups with methane	12.0	11.2
CC(=O)OCNS(=O)(=O)CC1CC1 + hydrogen, [H][H] → CCCCS(=O)(=O)NCOC(C)=O	opening of the three-membered ring with hydrogen	-35.7	-28.1
CC(=O)OCNS(=O)(=O)CC1CC1 + methane, C → CC(=O)OCNS(C)(=O)=O + methylcyclopropane, CC1CC1	exchange of groups with methane	4.2	1.9
CC(=O)OCNS(=O)(=O)CC1CC1 + chlorine, ClCl → CC(=O)OCNS(=O)(=O)CC1(Cl)CC1 + hydrogen chloride, Cl	chlorination of a saturated carbon	-29.9	-28.5
CC1CCC(CCO)(CCCc2ccccc2)N1 + nitric acid, O[N+](=O)[O-] → CC1CCC(CCO)(CCCc2cccc([N+](=O)[O-])c2)N1 + water, O	nitration of the aromatic ring with nitric acid	-29.3	-26.9
CC1CCC(CCO)(CCCc2ccccc2)N1 + chlorine, ClCl → CC1CCC(CCO)(CCCc2cccc(Cl)c2)N1 + hydrogen chloride, Cl	chlorination of the aromatic ring	-26.8	-25.3
CC1CCC(CCO)(CCCc2ccccc2)N1 + chlorine, ClCl → CC1CCC(CCO)(CCC(Cl)c2ccccc2)N1 + hydrogen chloride, Cl	chlorination of a saturated carbon	-30.8	-29.8
CC1CCC(CCO)(CCCc2ccccc2)N1 + nitric acid, O[N+](=O)[O-] → CC1CCC(CCO)(CCCc2ccccc2[N+](=O)[O-])N1 + water, O	nitration of the aromatic ring with nitric acid	-28.6	-26.4
CC(C)(C)c1ccc(C(=O)O)[nH]1 + methanol, CO → COC(=O)c1ccc(C(C)(C)C)[nH]1 + water, O	esterification with methanol	-4.7	-3.5
CC(C)(C)c1ccc(C(=O)O)[nH]1 + methane, C → Cc1ccc(C(C)(C)C)[nH]1 + formic acid, O=CO	exchange of groups with methane	13.9	11.3
CC(C)(C)c1ccc(C(=O)O)[nH]1 + methane, C → ethane, CC + CC(C)c1ccc(C(=O)O)[nH]1	exchange of groups with methane	5.1	3.6
CC(C)(C)c1ccc(C(=O)O)[nH]1 + nitric acid, O[N+](=O)[O-] → CC(C)(C)c1[nH]c(C(=O)O)cc1[N+](=O)[O-] + water, O	nitration of the aromatic ring with nitric acid	-27.9	-25.8
O=C(S)C1CO1 + methane, C → methyloxirane, CC1CO1 + O=CS	exchange of groups with methane	7.6	5.4
O=C(S)C1CO1 + chlorine, ClCl → O=C(S)C1(Cl)CO1 + hydrogen chloride, Cl	chlorination of a saturated carbon	-26.3	-25.7
O=C(S)C1CO1 + water, O → O=C(S)C(O)CO	opening of the epoxide with water	-23.6	-13.1
O=C(S)C1CO1 + chlorine, ClCl → O=C(S)C1OC1Cl + hydrogen chloride, Cl	chlorination of a saturated carbon	-27.6	-27.2
CCc1cscc1F + nitric acid, O[N+](=O)[O-] → CCc1c(F)csc1[N+](=O)[O-] + water, O	nitration of the aromatic ring with nitric acid	-26.2	-24.5
CCc1cscc1F + methane, C → ethane, CC + Cc1cscc1F	exchange of groups with methane	2.4	1.4
CCc1cscc1F + chlorine, ClCl → CC(Cl)c1cscc1F + hydrogen chloride, Cl	chlorination of a saturated carbon	-28.7	-27.8
CCc1cscc1F + chlorine, ClCl → Fc1cscc1CCCl + hydrogen chloride, Cl	chlorination of a saturated carbon	-28.5	-27.8
C#Cc1c[nH]c2cc([N+](=O)[O-])ccc12 + methane, C → acetylene, C#C + Cc1c[nH]c2cc([N+](=O)[O-])ccc12	exchange of groups with methane	8.4	8.1
C#Cc1c[nH]c2cc([N+](=O)[O-])ccc12 + chlorine, ClCl → C#Cc1c[nH]c2cc([N+](=O)[O-])cc(Cl)c12 + hydrogen chloride, Cl	chlorination of the aromatic ring	-26.7	-26.1
C#Cc1c[nH]c2cc([N+](=O)[O-])ccc12 + 3 hydrogen, [H][H] → C#Cc1c[nH]c2cc(N)ccc12 + 2 water, O	reduction of the nitro group with hydrogen	-107.3	-104.3
C#Cc1c[nH]c2cc([N+](=O)[O-])ccc12 + hydrogen, [H][H] → C=Cc1c[nH]c2cc([N+](=O)[O-])ccc12	hydrogenation of the C#C bond to C=C	-40.2	-31.4
CC(=O)c1ccnc(O)n1 + methylamine, CN → CN=C(C)c1ccnc(O)n1 + water, O	imine formation with methylamine	-2.6	-1.6
CC(=O)c1ccnc(O)n1 + chlorine, ClCl → CC(=O)c1cc(Cl)nc(O)n1 + hydrogen chloride, Cl	chlorination of the aromatic ring	-30.0	-29.5
CC(=O)c1ccnc(O)n1 + hydrogen cyanide, C#N → CC(O)(C#N)c1ccnc(O)n1	addition of hydrogen cyanide to the carbonyl group	-10.4	1.4
CC(=O)c1ccnc(O)n1 + hydroxylamine, NO → CC(=NO)c1ccnc(O)n1 + water, O	oxime formation	-12.4	-10.8